# Conformers, computed (isolated molecules, atoms numbered as in the SMILES, hydrogens last, machine-learned potential, ±0.004 eV)

## Cc1ccc([C@H]2N[C@H]2c2ccc(C#N)cc2)cc1

conformer: shape | energy above the lowest (eV)
1: C4-C5-C6-N7 -140°; N7-C8-C9-C10 -158° | 0.000
2: C4-C5-C6-N7 -140°; N7-C8-C9-C10 -157° | 0.002
3: C4-C5-C6-N7 -167°; N7-C8-C9-C10 -18° | 0.036
4: C4-C5-C6-N7 -162°; N7-C8-C9-C10 156° | 0.039

## Cc1ccc([C@H]2N[C@@H]2c2ccc(C#N)cc2)cc1

1: C4-C5-C6-N7 -33°; N7-C8-C9-C10 -11° | 0.000
2: C4-C5-C6-N7 -32°; N7-C8-C9-C10 172° | 0.001
3: C4-C5-C6-N7 -15°; N7-C8-C9-C10 148° | 0.036
4: C4-C5-C6-N7 167°; N7-C8-C9-C10 147° | 0.037

## Cc1ccc([C@H]2N[C@@H]2c2ccc(C)cc2)cc1

1: C4-C5-C6-N7 165°; N7-C8-C9-C10 -35° | 0.000
2: C4-C5-C6-N7 166°; N7-C8-C9-C10 -33° | 0.001
3: C4-C5-C6-N7 -16°; N7-C8-C9-C10 -114° | 0.061

## Cc1ccc([C@@H]2N[C@@H]2c2ccc(C)cc2)cc1

1: C4-C5-C6-N7 -42°; N7-C8-C9-C10 -25° | 0.000
2: C4-C5-C6-N7 -155°; N7-C8-C9-C10 -139° | 0.002
3: C4-C5-C6-N7 -159°; N7-C8-C9-C10 -136° | 0.002
4: C4-C5-C6-N7 -153°; N7-C8-C9-C10 39° | 0.003
5: C4-C5-C6-N7 160°; N7-C8-C9-C10 -166° | 0.034

## Cc1ccc([C@H]2N[C@@H]2c2ccc(N)cc2)cc1

1: C4-C5-C6-N7 -35°; N7-C8-C9-C10 168°; C11-C12-N13-H28 156° | 0.000
2: C4-C5-C6-N7 -105°; N7-C8-C9-C10 -15°; C11-C12-N13-H28 154° | 0.060
3: C4-C5-C6-N7 -124°; N7-C8-C9-C10 -16°; C11-C12-N13-H28 -156° | 0.062

## Cc1ccc([C@H]2N[C@H]2c2ccccc2)cc1

1: C4-C5-C6-N7 -171°; N7-C8-C9-C10 -9° | 0.000
2: C4-C5-C6-N7 -6°; N7-C8-C9-C10 -26° | 0.004
3: C4-C5-C6-N7 -142°; N7-C8-C9-C10 -157° | 0.097
4: C4-C5-C6-N7 -23°; N7-C8-C9-C10 -41° | 0.099
5: C4-C5-C6-N7 -24°; N7-C8-C9-C10 -41° | 0.099